Tautomers, calculated (isolated molecules, 298.15 K, ±0.4 to 0.8 kcal/mol):

tautomer A,tautomer B,ΔH (A to B) (kcal/mol),ΔG (A to B) (kcal/mol)
O=[N+]([O-])C(O)=CC=C(O)B(O)O,O=C(CCC(=O)[N+](=O)[O-])B(O)O,-4.0,-4.5
O=C(CC=C(O)B(O)O)[N+](=O)[O-],O=C(CCC(=O)[N+](=O)[O-])B(O)O,-2.7,-2.3
O=C(CC=C(O)[N+](=O)[O-])B(O)O,O=C(CCC(=O)[N+](=O)[O-])B(O)O,-5.1,-5.0
N=C(O)c1cccc(S(=O)(=O)NCCO)c1,NC(=O)c1cccc(S(=O)(=O)NCCO)c1,-12.8,-12.9
N=C(O)N1CC(Cc2ccccc2)CC1=O,NC(=O)N1CC(Cc2ccccc2)CC1=O,-14.3,-14.1
N=C(O)N1CC(Cc2ccccc2)C=C1O,NC(=O)N1CC(Cc2ccccc2)CC1=O,-40.5,-39.9
NC(=O)N1CC(Cc2ccccc2)C=C1O,NC(=O)N1CC(Cc2ccccc2)CC1=O,-23.5,-22.8
CC(=O)OCN(C)C(O)=CCC#N,CC(=O)OCN(C)C(=O)CCC#N,-18.7,-20.5
C=C(O)OCN(C)C(=O)CCC#N,CC(=O)OCN(C)C(=O)CCC#N,-24.8,-27.4
C=C(O)OCN(C)C(O)=CCC#N,CC(=O)OCN(C)C(=O)CCC#N,-49.3,-50.8
N#CC1CCC(O)=N1,N#CC1CCC(=O)N1,-9.9,-10.0
N#CC1CC=C(O)N1,N#CC1CCC(=O)N1,-25.0,-25.1
N=C(O)c1cc(F)cnc1C(Cl)C1CCSCN1,NC(=O)c1cc(F)cnc1C(Cl)C1CCSCN1,-17.2,-17.7